**Enthalpies of isomers (calculated, gas phase, 298.15 K)**

**C5H7NOS (±0.016 eV)**

isomer: ΔH relative to the lowest isomer listed (eV)
NCc1cscc1O: 0.000
CSc1cocc1N: 0.608
NCc1cocc1S: 0.622
COc1ccc(S)[nH]1: 0.688
COc1ccc(N)s1: 0.743

**C8H12N2O (±0.009 eV)**

C=C(CC#N)CO/C=C/CN: 0.000
C=C(CC#N)CO/C=C\CN: 0.032

**C12H13NO (±0.01 eV)**

CC#CC/C(=N\O)c1ccc(C)cc1: 0.000
CC#CC/C(=N/O)c1ccc(C)cc1: 0.080

**C9H15NO3 (±0.02 eV)**

CC(=O)N/C=C\C(=O)OCC(C)C: 0.000
CC(=O)NCOC(=O)/C=C/C(C)C: 0.269
COC(CC#N)(CCC(C)=O)OC: 1.626
C=CO[C@@H](/C=C/N(C)C)OC(C)=O: 2.145
COC(CCN)(OC)c1ccco1: 2.347
C=CO[C@@H](/C=C/COC)NC(C)=O: 2.372